Distorted molecules, calculated forces (kJ/mol/nm, ±9) and positions (nm). Atoms in the order of the SMILES, hydrogens last

C=CCO/C=C\F

Energy above the relaxed shape: 20.6 kJ/mol

C1: force (549, 1817, -1233); at (0.0080, -0.0715, 0.1799)
C2: force (-444, -729, 1184); at (0.0636, -0.1404, 0.0801)
C3: force (-3, 596, -1557); at (0.1006, -0.0865, -0.0499)
O4: force (13, -781, -53); at (0.0692, 0.0525, -0.0663)
C5: force (300, 3950, 730); at (-0.0611, 0.0735, -0.0949)
C6: force (677, -1839, -83); at (-0.1109, 0.2013, -0.0907)
F7: force (-276, -368, -126); at (-0.0333, 0.3071, -0.0595)
H8: force (-3, -1288, 171); at (-0.0053, 0.0396, 0.1696)
H9: force (-358, -484, 970); at (-0.0130, -0.1169, 0.2721)
H10: force (13, 245, -39); at (0.0800, -0.2478, 0.0922)
H11: force (218, 227, 327); at (0.0509, -0.1443, -0.1309)
H12: force (173, -141, 112); at (0.2072, -0.0920, -0.0691)
H13: force (-882, -1403, -376); at (-0.1262, -0.0049, -0.1137)
H14: force (25, 198, -24); at (-0.2144, 0.2225, -0.1112)

O=CCC(O)(O)C(F)(F)F

Energy above the relaxed shape: 14.3 kJ/mol

O1: force (687, -949, -142); at (-0.0521, 0.1159, -0.2264)
C2: force (-787, 928, 528); at (0.0225, 0.0197, -0.2117)
C3: force (998, 725, -672); at (0.0660, -0.0305, -0.0746)
C4: force (644, 1307, 692); at (-0.0305, 0.0053, 0.0361)
O5: force (-29, -1274, -105); at (-0.0569, 0.1462, 0.0430)
O6: force (-1055, 153, 304); at (-0.1424, -0.0715, 0.0156)
C7: force (-560, 100, -1772); at (0.0315, -0.0296, 0.1764)
F8: force (-132, -285, 356); at (0.0681, -0.1576, 0.1758)
F9: force (275, 423, 529); at (0.1402, 0.0415, 0.1974)
F10: force (264, -47, 206); at (-0.0584, -0.0091, 0.2718)
H11: force (-22, 49, 41); at (0.0644, -0.0326, -0.2989)
H12: force (-842, -592, -5); at (0.1661, 0.0186, -0.0577)
H13: force (135, -147, 143); at (0.0790, -0.1379, -0.0812)
H14: force (138, -124, 171); at (-0.0823, 0.1722, -0.0473)
H15: force (285, -268, -274); at (-0.2123, -0.0349, 0.0725)

O=C(O)N(c1cccs1)[C@H]1CO1

Energy above the relaxed shape: 43.9 kJ/mol

O1: force (261, -1612, 384); at (0.1529, -0.2263, -0.0786)
C2: force (-3078, 723, 1790); at (0.1597, -0.1127, -0.1122)
O3: force (3858, -512, -2430); at (0.2462, -0.0608, -0.1905)
N4: force (-369, 247, -58); at (0.0653, -0.0172, -0.0721)
C5: force (1048, 23, -3182); at (-0.0349, -0.0554, 0.0245)
C6: force (71, 387, 2455); at (-0.0300, -0.0313, 0.1538)
C7: force (-837, 419, 1227); at (-0.1465, -0.0769, 0.2202)
C8: force (1477, 128, -785); at (-0.2402, -0.1274, 0.1355)
S9: force (-15, 173, 352); at (-0.1813, -0.1311, -0.0271)
C10: force (-885, 55, 1792); at (0.0789, 0.1212, -0.1119)
C11: force (-61, -1644, 795); at (-0.0208, 0.2233, -0.0742)
O12: force (62, -71, -752); at (0.1032, 0.2141, -0.0025)
H13: force (-1372, 1520, 420); at (0.3119, -0.1349, -0.2131)
H14: force (144, -63, -254); at (0.0494, 0.0196, 0.2063)
H15: force (293, -189, -856); at (-0.1667, -0.0634, 0.3284)
H16: force (-1369, -540, 399); at (-0.3315, -0.1717, 0.1570)
H17: force (435, 124, -553); at (0.1406, 0.1342, -0.1967)
H18: force (202, 824, -614); at (-0.0399, 0.3089, -0.1330)
H19: force (133, 5, -131); at (-0.1065, 0.1901, -0.0156)

N#C[C@](O)(CCl)c1cccs1

Energy above the relaxed shape: 130.0 kJ/mol

N1: force (362, -466, -259); at (-0.0507, 0.2976, 0.1122)
C2: force (-518, -381, -123); at (0.0039, 0.2073, 0.0632)
C3: force (-7064, 2544, -2300); at (0.0779, 0.0869, -0.0050)
O4: force (8872, 415, 1678); at (0.1955, 0.0858, 0.0327)
C5: force (4418, -1354, 1121); at (0.0582, 0.1112, -0.1588)
Cl6: force (-250, 103, 7); at (0.1512, 0.2541, -0.2099)
C7: force (-3851, -1105, 1073); at (0.0114, -0.0380, 0.0297)
C8: force (3174, 202, -647); at (-0.1282, -0.0534, 0.0698)
C9: force (1086, -1710, -158); at (-0.1582, -0.1859, 0.0911)
C10: force (-3288, -1126, 900); at (-0.0483, -0.2700, 0.0664)
S11: force (2605, 1801, -870); at (0.0834, -0.1921, 0.0200)
H12: force (-738, -794, 376); at (0.2502, 0.1589, -0.0060)
H13: force (-616, 509, 64); at (0.1106, 0.0249, -0.2055)
H14: force (-3263, 421, -999); at (-0.0390, 0.1159, -0.1825)
H15: force (-368, 848, -30); at (-0.1946, 0.0256, 0.0922)
H16: force (-598, 37, 126); at (-0.2494, -0.2274, 0.1265)
H17: force (39, 55, 42); at (-0.0487, -0.3776, 0.0744)

C=C[C@H](C#N)OC=N

Energy above the relaxed shape: 49.9 kJ/mol

C1: force (-1305, -509, -882); at (0.1524, 0.0521, 0.2042)
C2: force (777, -29, -450); at (0.1365, 0.0075, 0.0789)
C3: force (1922, -93, 442); at (0.0124, 0.0212, -0.0074)
C4: force (-6323, 3237, 4386); at (-0.0929, 0.0791, 0.0661)
N5: force (4468, -2325, -3247); at (-0.1833, 0.1271, 0.1330)
O6: force (779, -495, 959); at (-0.0225, -0.1067, -0.0528)
C7: force (-1150, -3043, -1783); at (-0.1004, -0.1081, -0.1576)
N8: force (-837, 1865, -1146); at (-0.1432, -0.0089, -0.2179)
H9: force (538, 128, 398); at (0.2437, 0.0334, 0.2547)
H10: force (407, 108, 68); at (0.0657, 0.0926, 0.2562)
H11: force (-474, 208, 375); at (0.2207, -0.0384, 0.0243)
H12: force (265, 309, -549); at (0.0311, 0.0851, -0.0916)
H13: force (244, 782, 443); at (-0.1217, -0.2138, -0.1883)
H14: force (688, -145, 987); at (-0.2028, -0.0279, -0.3007)

O=Cc1cccnc1N[N+](=O)[O-]

Energy above the relaxed shape: 54.1 kJ/mol

O1: force (3, 0, -6); at (0.2352, 0.1906, -0.0577)
C2: force (8, 29, 12); at (0.1866, 0.0810, -0.0429)
C3: force (-67, -54, 16); at (0.0498, 0.0619, 0.0118)
C4: force (-53, 157, 62); at (-0.0183, 0.1702, 0.0668)
C5: force (-1873, 2836, 1525); at (-0.1409, 0.1494, 0.1275)
C6: force (-188, 67, 118); at (-0.1914, 0.0200, 0.1322)
N7: force (59, 52, -23); at (-0.1300, -0.0847, 0.0766)
C8: force (-9, 6, 4); at (-0.0133, -0.0623, 0.0171)
N9: force (16, 34, 5); at (0.0469, -0.1789, -0.0372)
N10: force (7, -10, -31); at (0.0572, -0.1872, -0.1773)
O11: force (1, 10, 6); at (0.0562, -0.2999, -0.2221)
O12: force (-4, -6, 9); at (0.0709, -0.0835, -0.2388)
H13: force (0, -9, -4); at (0.2434, -0.0102, -0.0656)
H14: force (14, 11, -6); at (0.0281, 0.2676, 0.0625)
H15: force (2091, -3091, -1689); at (-0.2072, 0.2471, 0.1810)
H16: force (10, 0, -8); at (-0.2853, -0.0013, 0.1815)
H17: force (-14, -32, 7); at (0.0008, -0.2635, -0.0062)

Fc1ccc(-c2cccnc2)cc1

Energy above the relaxed shape: 177.9 kJ/mol

F1: force (-2, -129, 532); at (0.1307, 0.0370, -0.4513)
C2: force (560, 2490, 199); at (0.0974, 0.0232, -0.3207)
C3: force (-534, -3160, -1201); at (0.0107, -0.0720, -0.2832)
C4: force (-505, 673, -250); at (-0.0212, -0.0912, -0.1470)
C5: force (3110, 2341, 1922); at (0.0138, 0.0030, -0.0555)
C6: force (-2273, -655, -8349); at (-0.0175, -0.0105, 0.0990)
C7: force (-3170, -353, 2690); at (-0.1449, -0.0427, 0.1240)
C8: force (-4966, -2522, -4012); at (-0.1744, -0.0429, 0.2644)
C9: force (3050, 1648, 5217); at (-0.0786, -0.0259, 0.3501)
N10: force (-626, -1030, -2298); at (0.0479, 0.0154, 0.3259)
C11: force (6204, 2576, 4750); at (0.0689, 0.0135, 0.1906)
C12: force (-2438, -2951, 217); at (0.1071, 0.1168, -0.0973)
C13: force (198, -198, -830); at (0.1427, 0.1254, -0.2291)
H14: force (346, 1487, 1411); at (-0.0183, -0.1517, -0.3621)
H15: force (-150, -390, -196); at (-0.0820, -0.1728, -0.1132)
H16: force (1021, 272, 515); at (-0.2263, -0.0625, 0.0505)
H17: force (1604, 867, -421); at (-0.2775, -0.0803, 0.2984)
H18: force (-58, -152, -625); at (-0.0996, -0.0292, 0.4586)
H19: force (-1239, -566, 465); at (0.1727, 0.0475, 0.1594)
H20: force (143, 464, 226); at (0.1384, 0.1859, -0.0226)
H21: force (-274, -713, 39); at (0.2032, 0.2106, -0.2643)

N#C/C=C\[C@H](C=O)c1ccc(C(F)(F)F)cc1

Energy above the relaxed shape: 762.8 kJ/mol

N1: force (2218, 5701, 6625); at (-0.1703, 0.3779, 0.0557)
C2: force (-2337, -7172, -9158); at (-0.1996, 0.3067, -0.0218)
C3: force (1574, 757, 2499); at (-0.2182, 0.2162, -0.1465)
C4: force (-2784, 1923, 122); at (-0.1182, 0.1358, -0.1906)
C5: force (780, 591, -8711); at (0.0123, 0.1392, -0.1209)
C6: force (-1789, -1578, -7172); at (0.1196, 0.1090, -0.2321)
O7: force (1191, 1681, 6045); at (0.0851, 0.0752, -0.3583)
C8: force (2479, -4959, 11468); at (0.0205, 0.0294, -0.0465)
C9: force (-235, -19531, -6590); at (0.0306, 0.0730, 0.1093)
C10: force (860, 3899, 3999); at (0.0362, -0.0473, 0.1943)
C11: force (1173, 1585, -5033); at (0.0398, -0.1798, 0.1589)
C12: force (1739, -1180, 5061); at (0.0697, -0.2844, 0.2526)
F13: force (-1420, 2442, -836); at (0.1997, -0.3466, 0.2659)
F14: force (879, -524, -1745); at (0.0411, -0.2353, 0.3838)
F15: force (-2065, -1538, -1117); at (-0.0006, -0.3909, 0.2449)
C16: force (-19, -3021, 9457); at (0.0463, -0.2077, 0.0070)
C17: force (-2218, 8759, -3527); at (0.0489, -0.1157, -0.0769)
H18: force (-966, 107, -280); at (-0.3132, 0.2149, -0.1913)
H19: force (1039, -158, 209); at (-0.1518, 0.0749, -0.2746)
H20: force (354, 2417, 1921); at (0.0370, 0.2332, -0.0916)
H21: force (28, 369, 1074); at (0.2274, 0.0983, -0.2227)
H22: force (-387, 13715, 2779); at (0.0286, 0.1590, 0.1194)
H23: force (-608, -1007, -3526); at (0.0517, -0.0192, 0.3176)
H24: force (124, -2397, -1010); at (0.0516, -0.3076, -0.0126)
H25: force (386, -882, -2553); at (0.0255, -0.1326, -0.1751)